Conformers, calculated (gas phase, atoms numbered as in the SMILES, hydrogens last, from a machine-learned potential, ±0.004 eV):

FC(F)CNc1c(Cl)nsc1Br:

| conformer | shape | ΔE (eV) |
| --- | --- | --- |
| 1 | F1-C2-C4-N5 62°; C2-C4-N5-C6 167°; C4-N5-C6-C7 -69° | 0.000 |
| 2 | F1-C2-C4-N5 -61°; C2-C4-N5-C6 -168°; C4-N5-C6-C7 -119° | 0.003 |
| 3 | F1-C2-C4-N5 -179°; C2-C4-N5-C6 -71°; C4-N5-C6-C7 -66° | 0.004 |
| 4 | F1-C2-C4-N5 178°; C2-C4-N5-C6 -72°; C4-N5-C6-C7 121° | 0.006 |
| 5 | F1-C2-C4-N5 -65°; C2-C4-N5-C6 70°; C4-N5-C6-C7 -120° | 0.045 |

C=C[C@H](OC/C=C\O)c1ccc(C(F)(F)F)cc1:

| conformer | shape | ΔE (eV) |
| --- | --- | --- |
| 1 | C1-C2-C3-O4 -114°; C2-C3-O4-C5 169°; C3-O4-C5-C6 -71°; O4-C5-C6-C7 -29°; C6-C7-O8-H27 4°; hydrogen bond O8-H···O4 1.92 Å | 0.000 |
| 2 | C1-C2-C3-O4 -121°; C2-C3-O4-C5 168°; C3-O4-C5-C6 -178°; O4-C5-C6-C7 21°; C6-C7-O8-H27 -5°; hydrogen bond O8-H···O4 1.86 Å | 0.034 |
| 3 | C1-C2-C3-O4 -122°; C2-C3-O4-C5 169°; C3-O4-C5-C6 -178°; O4-C5-C6-C7 21°; C6-C7-O8-H27 -5°; hydrogen bond O8-H···O4 1.86 Å | 0.035 |
| 4 | C1-C2-C3-O4 -124°; C2-C3-O4-C5 67°; C3-O4-C5-C6 173°; O4-C5-C6-C7 -19°; C6-C7-O8-H27 4°; hydrogen bond O8-H···O4 1.86 Å | 0.036 |
| 5 | C1-C2-C3-O4 10°; C2-C3-O4-C5 79°; C3-O4-C5-C6 -162°; O4-C5-C6-C7 5°; C6-C7-O8-H27 -3°; hydrogen bond O8-H···O4 1.83 Å | 0.066 |

CC(=O)O[C@H]1CN(Br)CCO1:

| conformer | shape | ΔE (eV) |
| --- | --- | --- |
| 1 | C1-C2-O4-C5 179°; C2-O4-C5-C6 80°; O4 on C5 axial; Br8 on N7 equatorial | 0.000 |
| 2 | C1-C2-O4-C5 178°; C2-O4-C5-C6 86°; O4 on C5 equatorial; Br8 on N7 equatorial | 0.069 |
| 3 | C1-C2-O4-C5 -180°; C2-O4-C5-C6 76°; O4 on C5 axial; Br8 on N7 axial | 0.083 |
| 4 | C1-C2-O4-C5 177°; C2-O4-C5-C6 86°; O4 on C5 equatorial; Br8 on N7 axial | 0.134 |
| 5 | C1-C2-O4-C5 -173°; C2-O4-C5-C6 -63°; O4 on C5 equatorial; Br8 on N7 equatorial | 0.181 |

C[S@](=O)C[C@@H](F)c1cccs1:

| conformer | shape | ΔE (eV) |
| --- | --- | --- |
| 1 | C1-S2-C4-C5 170°; S2-C4-C5-F6 66°; C4-C5-C7-C8 117° | 0.000 |
| 2 | C1-S2-C4-C5 85°; S2-C4-C5-F6 165°; C4-C5-C7-C8 112° | 0.013 |
| 3 | C1-S2-C4-C5 172°; S2-C4-C5-F6 68°; C4-C5-C7-C8 -90° | 0.041 |
| 4 | C1-S2-C4-C5 85°; S2-C4-C5-F6 163°; C4-C5-C7-C8 -60° | 0.072 |
| 5 | C1-S2-C4-C5 -82°; S2-C4-C5-F6 70°; C4-C5-C7-C8 -90° | 0.086 |